# Calculated reaction energies (isolated molecules, 298.15 K, ±0.5 to 1.3 kcal/mol)

reaction	type	reaction enthalpy (kcal/mol)
Cc1ccc(NCC2(C(=O)Nc3cnccn3)CSC2)c(N)c1 + C = Cc1ccc(NCC2(C)CSC2)c(N)c1 + O=CNc1cnccn1	exchange of groups with methane	8.9
Cc1ccc(NCC2(C(=O)Nc3cnccn3)CSC2)c(N)c1 + O = Cc1ccc(NCC2(C(=O)O)CSC2)c(N)c1 + Nc1cnccn1	hydrolysis of the C(=O)-N bond	3.7
Cc1ccc(NCC2(C(=O)Nc3cnccn3)CSC2)c(N)c1 + ClCl = Cc1cc(N)c(NCC2(C(=O)Nc3cnccn3)CSC2)c(Cl)c1 + Cl	chlorination of the aromatic ring	-31.5
Cc1ccc(NCC2(C(=O)Nc3cnccn3)CSC2)c(N)c1 + ClCl = Cc1ccc(NC(Cl)C2(C(=O)Nc3cnccn3)CSC2)c(N)c1 + Cl	chlorination of a saturated carbon	-32.1
Cc1ccc(NCC2(C(=O)Nc3cnccn3)CSC2)c(N)c1 + O[N+](=O)[O-] = Cc1cc(N)c(NCC2(C(=O)Nc3cnccn3)CSC2)c([N+](=O)[O-])c1 + O	nitration of the aromatic ring with nitric acid	-30.1
Cc1ccc(NCC2(C(=O)Nc3cnccn3)CSC2)c(N)c1 + ClCl = Cc1ccc(NCC2(C(=O)Nc3cncc(Cl)n3)CSC2)c(N)c1 + Cl	chlorination of the aromatic ring	-32.0
Cc1ccc(NCC2(C(=O)Nc3cnccn3)CSC2)c(N)c1 + ClCl = Nc1cc(CCl)ccc1NCC1(C(=O)Nc2cnccn2)CSC1 + Cl	chlorination of a saturated carbon	-29.1
Cc1ccc(NCC2(C(=O)Nc3cnccn3)CSC2)c(N)c1 + OO = Cc1ccc(NCC2(C(=O)Nc3cnccn3)CS(=O)C2)c(N)c1 + O	oxidation of the sulfur atom with hydrogen peroxide	-52.9
Cc1ccc2cccc(C)c2c1 + O[N+](=O)[O-] = Cc1ccc2cc([N+](=O)[O-])cc(C)c2c1 + O	nitration of the aromatic ring with nitric acid	-31.5
Cc1ccc2cccc(C)c2c1 + ClCl = Cc1ccc2cccc(CCl)c2c1 + Cl	chlorination of a saturated carbon	-27.2
Cc1ccc2cccc(C)c2c1 + ClCl = Cc1cc2c(C)cccc2cc1Cl + Cl	chlorination of the aromatic ring	-30.1
Cc1ccc2cccc(C)c2c1 + ClCl = Cc1ccc2c(Cl)ccc(C)c2c1 + Cl	chlorination of the aromatic ring	-29.4
Cc1ccc2cccc(C)c2c1 + ClCl = Cc1cccc2ccc(CCl)cc12 + Cl	chlorination of a saturated carbon	-27.3
Cc1ccc2cccc(C)c2c1 + O[N+](=O)[O-] = Cc1ccc2cccc(C)c2c1[N+](=O)[O-] + O	nitration of the aromatic ring with nitric acid	-23.7
CS(=O)C1CC1=O + CO = COC1(O)CC1S(C)=O	addition of methanol to the carbonyl group	-24.8
CS(=O)C1CC1=O + ClCl = CS(=O)C1(Cl)CC1=O + Cl	chlorination of a saturated carbon	-25.7
CS(=O)C1CC1=O + [H][H] = CS(=O)C1CC1O	hydrogenation of the C=O bond	-32.7
CS(=O)C1CC1=O + O = CS(=O)C1CC1(O)O	hydration of the carbonyl group	-19.8
CS(=O)C1CC1=O + C#N = CS(=O)C1CC1(O)C#N	addition of hydrogen cyanide to the carbonyl group	-28.4
CS(=O)C1CC1=O + ClCl = O=C1CC1S(=O)CCl + Cl	chlorination of a saturated carbon	-24.9
CS(=O)C1CC1=O + CN = CN=C1CC1S(C)=O + O	imine formation with methylamine	-6.6
CS(=O)C1CC1=O + NO = CS(=O)C1CC1=NO + O	oxime formation	-12.4
C#CCP(CNC(=O)Nc1ccco1)c1sc(S)nc1SCC#N + C = C#CCP(CNC(=O)Nc1ccco1)c1sc(S)nc1SC + CC#N	exchange of groups with methane	5.8
C#CCP(CNC(=O)Nc1ccco1)c1sc(S)nc1SCC#N + ClCl = C#CC(Cl)P(CNC(=O)Nc1ccco1)c1sc(S)nc1SCC#N + Cl	chlorination of a saturated carbon	-19.9
C#CCP(CNC(=O)Nc1ccco1)c1sc(S)nc1SCC#N + ClCl = C#CCP(CNC(=O)Nc1ccc(Cl)o1)c1sc(S)nc1SCC#N + Cl	chlorination of the aromatic ring	-22.9
C#CCP(CNC(=O)Nc1ccco1)c1sc(S)nc1SCC#N + O[N+](=O)[O-] = C#CCP(CNC(=O)Nc1cc([N+](=O)[O-])co1)c1sc(S)nc1SCC#N + O	nitration of the aromatic ring with nitric acid	-28.3
C#CCP(CNC(=O)Nc1ccco1)c1sc(S)nc1SCC#N + [H][H] = C=CCP(CNC(=O)Nc1ccco1)c1sc(S)nc1SCC#N	hydrogenation of the C#C bond to C=C	-30.9
C#CCP(CNC(=O)Nc1ccco1)c1sc(S)nc1SCC#N + ClCl = C#CCP(CNC(=O)Nc1ccco1)c1sc(S)nc1SC(Cl)C#N + Cl	chlorination of a saturated carbon	-16.5
C#CCP(CNC(=O)Nc1ccco1)c1sc(S)nc1SCC#N + O = C#CCP(CN)c1sc(S)nc1SCC#N + O=C(O)Nc1ccco1	hydrolysis of the C(=O)-N bond	9.6
C#CCP(CNC(=O)Nc1ccco1)c1sc(S)nc1SCC#N + ClCl = C#CCP(CNC(=O)Nc1occc1Cl)c1sc(S)nc1SCC#N + Cl	chlorination of the aromatic ring	-24.9
FC(F)(F)c1cc(C2CC2)ccn1 + ClCl = FC(F)(F)c1nccc(C2CC2)c1Cl + Cl	chlorination of the aromatic ring	-24.4
FC(F)(F)c1cc(C2CC2)ccn1 + ClCl = FC(F)(F)c1cc(C2(Cl)CC2)ccn1 + Cl	chlorination of a saturated carbon	-26.9
FC(F)(F)c1cc(C2CC2)ccn1 + [H][H] = CCCc1ccnc(C(F)(F)F)c1	opening of the three-membered ring with hydrogen	-36.1
FC(F)(F)c1cc(C2CC2)ccn1 + ClCl = FC(F)(F)c1cc(C2CC2)c(Cl)cn1 + Cl	chlorination of the aromatic ring	-28.6
FC(F)(F)c1cc(C2CC2)ccn1 + O[N+](=O)[O-] = O=[N+]([O-])c1cc(C2CC2)cc(C(F)(F)F)n1 + O	nitration of the aromatic ring with nitric acid	-28.1
FC(F)(F)c1cc(C2CC2)ccn1 + O[N+](=O)[O-] = O=[N+]([O-])c1c(C2CC2)ccnc1C(F)(F)F + O	nitration of the aromatic ring with nitric acid	-20.0
FC(F)(F)c1cc(C2CC2)ccn1 + [H][H] = CC(C)c1ccnc(C(F)(F)F)c1	opening of the three-membered ring with hydrogen	-37.0
Cc1cc2ccc(C(N)=O)cc2o1 + ClCl = Cc1cc2c(Cl)cc(C(N)=O)cc2o1 + Cl	chlorination of the aromatic ring	-29.4
Cc1cc2ccc(C(N)=O)cc2o1 + C = Cc1ccc2cc(C)oc2c1 + NC=O	exchange of groups with methane	9.0
Cc1cc2ccc(C(N)=O)cc2o1 + O = Cc1cc2ccc(C(=O)O)cc2o1 + N	hydrolysis of the C(=O)-N bond	-0.4
Cc1cc2ccc(C(N)=O)cc2o1 + O[N+](=O)[O-] = Cc1oc2cc(C(N)=O)ccc2c1[N+](=O)[O-] + O	nitration of the aromatic ring with nitric acid	-27.9
Cc1cc2ccc(C(N)=O)cc2o1 + O[N+](=O)[O-] = Cc1cc2ccc(C(N)=O)c([N+](=O)[O-])c2o1 + O	nitration of the aromatic ring with nitric acid	-21.6
Cc1cc2ccc(C(N)=O)cc2o1 + ClCl = Cc1cc2cc(Cl)c(C(N)=O)cc2o1 + Cl	chlorination of the aromatic ring	-26.2
Cc1cc2ccc(C(N)=O)cc2o1 + ClCl = NC(=O)c1ccc2cc(CCl)oc2c1 + Cl	chlorination of a saturated carbon	-24.6
C=CC1NC1CCO + C = C=CC1NC1CC + CO	exchange of groups with methane	7.4
C=CC1NC1CCO + [H][H] = CCC1NC1CCO	hydrogenation of the C=C bond	-31.1
C=CC1NC1CCO + O = OCCC1NC1CCO	addition of water to the C=C bond	-9.1
C=CC1NC1CCO + BrBr = OCCC1NC1C(Br)CBr	addition of bromine to the C=C bond	-28.6
C=CC1NC1CCO + Br = OCCC1NC1CCBr	addition of hydrogen bromide to the C=C bond	-17.0
C=CC1NC1CCO + C = C=C + CC1NC1CCO	exchange of groups with methane	4.2
C=CC1NC1CCO = C=CC1NC1C=C + O	loss of water	9.9
C=CC1NC1CCO + Cl = CC(Cl)C1NC1CCO	addition of hydrogen chloride to the C=C bond	-18.1
CC(=O)C1CC(O)OC1=O = CC(=O)C1CC(=O)OC1=O + [H][H]	loss of hydrogen from the alcohol	11.9
CC(=O)C1CC(O)OC1=O + C = CC1CC(O)OC1=O + CC=O	exchange of groups with methane	10.2
CC(=O)C1CC(O)OC1=O = CC(=O)C1C=COC1=O + O	loss of water	20.8
CC(=O)C1CC(O)OC1=O + [H][H] = CC(O)C1CC(O)OC1=O	hydrogenation of the C=O bond	-15.0
CC(=O)C1CC(O)OC1=O + C#N = CC(O)(C#N)C1CC(O)OC1=O	addition of hydrogen cyanide to the carbonyl group	-11.0
CC(=O)C1CC(O)OC1=O + ClCl = CC(=O)C1(Cl)CC(O)OC1=O + Cl	chlorination of a saturated carbon	-24.6
CC(=O)C1CC(O)OC1=O + O = CC(O)(O)C1CC(O)OC1=O	hydration of the carbonyl group	-7.9
CC(=O)C1CC(O)OC1=O + CN = CN=C(C)C1CC(O)OC1=O + O	imine formation with methylamine	-2.9